Relaxed molecules: calculated positions (Å); atoms in no particular order

atom x y z
O1 -0.598 1.300 1.440
H2 -1.842 0.134 0.395
H3 -0.970 -0.735 1.660
H4 1.135 0.017 -2.015
H5 -0.593 0.365 -1.996
C6 -0.872 0.024 0.879
H7 0.264 1.253 1.859
C8 0.322 0.401 -1.404
H9 0.531 1.443 -1.169
O10 1.563 -2.371 0.363
C11 0.154 -0.392 -0.135
C12 0.907 -1.438 0.126

Bonds of each atom but hydrogen, with their lengths:
O1: C6 1.421, H7 0.960
C6: O1 1.421, H2 1.090, H3 1.093, C11 1.501
C8: H4 1.087, H5 1.090, H9 1.088, C11 1.506
O10: C12 1.165
C11: C6 1.501, C8 1.506, C12 1.315
C12: O10 1.165, C11 1.315

Double bonds: O10=C12, C11=C12

SMILES: CC(=C=O)CO

Atoms in the order of the SMILES: C8, C11, C12, O10, C6, O1


atom x y z
H1 -2.142 3.469 -2.888
H2 -1.649 1.461 0.831
C3 1.694 -2.570 0.268
H4 -0.886 4.586 -3.495
O5 -1.098 0.704 1.085
C6 1.614 -3.907 0.630
C7 -1.357 4.168 -2.613
C8 0.709 -1.645 0.639
O9 -0.308 3.481 -1.911
H10 1.315 2.128 -0.730
H11 1.791 -0.052 -0.341
C12 -0.373 -2.109 1.401
C13 -0.464 -3.445 1.767
H14 -1.299 -3.798 2.353
C15 -0.698 2.848 -0.810
O16 -1.844 2.839 -0.414
C17 0.065 0.791 0.391
H18 2.381 -4.608 0.336
H19 -1.775 4.951 -1.988
C20 0.529 -4.335 1.380
H21 2.539 -2.233 -0.318
C22 0.438 2.167 -0.093
H23 0.669 2.798 0.771
Cl24 0.412 -6.002 1.839
C25 0.879 -0.260 0.204
H26 -1.145 -1.423 1.706

Bonds of each atom but hydrogen, with their lengths:
C3: C6 1.387, C8 1.401, H21 1.082
O5: H2 0.970, C17 1.357
C6: C3 1.387, H18 1.080, C20 1.387
C7: H1 1.086, H4 1.084, O9 1.437, H19 1.086
C8: C3 1.401, C12 1.402, C25 1.462
O9: C7 1.437, C15 1.329
C12: C8 1.402, C13 1.388, H26 1.077
C13: C12 1.388, H14 1.079, C20 1.388
C15: O9 1.329, O16 1.213, C22 1.506
O16: C15 1.213
C17: O5 1.357, C22 1.506, C25 1.342
C20: C6 1.387, C13 1.388, Cl24 1.733
C22: H10 1.085, C15 1.506, C17 1.506, H23 1.095
Cl24: C20 1.733
C25: C8 1.462, H11 1.083, C17 1.342

Double bonds: C15=O16, C17=C25
Aromatic bonds: C3:C6, C3:C8, C6:C20, C8:C12, C12:C13, C13:C20

C17=C25 Z: O5 and C8 on the same side

SMILES: COC(=O)C/C(O)=C/c1ccc(Cl)cc1

Atoms in the order of the SMILES: C7, O9, C15, O16, C22, C17, O5, C25, C8, C12, C13, C20, Cl24, C6, C3


atom x y z
H1 1.805 -1.842 1.215
Cl2 -3.975 2.663 0.415
H3 -1.119 -2.450 -0.620
H4 -0.667 0.624 -1.250
H5 -3.363 -0.294 0.323
C6 1.694 -1.133 0.404
N7 3.833 0.692 -1.991
C8 0.427 -0.671 0.066
C9 0.312 0.246 -0.982
H10 -1.035 0.578 2.105
C11 2.823 -0.700 -0.282
C12 -1.577 -0.020 1.380
C13 2.702 0.207 -1.333
O14 -1.669 -1.888 -0.072
H15 3.803 -1.065 0.001
C16 1.430 0.678 -1.675
C17 -3.540 1.447 1.667
H18 1.326 1.396 -2.478
C19 -2.829 0.295 1.055
H20 -4.481 1.153 2.125
H21 -0.473 -1.809 1.612
H22 3.664 1.008 -2.931
H23 -2.923 1.960 2.399
C24 -0.804 -1.160 0.791
H25 4.634 0.085 -1.945

Bonds of each atom but hydrogen, with their lengths:
Cl2: C17 1.799
C6: H1 1.083, C8 1.390, C11 1.390
N7: C13 1.395, H22 1.006, H25 1.006
C8: C6 1.390, C9 1.397, C24 1.510
C9: H4 1.083, C8 1.397, C16 1.384
C11: C6 1.390, C13 1.394, H15 1.083
C12: H10 1.085, C19 1.331, C24 1.498
C13: N7 1.395, C11 1.394, C16 1.399
O14: H3 0.958, C24 1.422
C16: C9 1.384, C13 1.399, H18 1.082
C17: Cl2 1.799, C19 1.486, H20 1.087, H23 1.086
C19: H5 1.081, C12 1.331, C17 1.486
C24: C8 1.510, C12 1.498, O14 1.422, H21 1.098

Double bond: C12=C19
Aromatic bonds: C6:C8, C6:C11, C8:C9, C9:C16, C11:C13, C13:C16

C24 [C@H]: H21, O14, C12 anticlockwise seen from C8
C12=C19 E: C24 and C17 on opposite sides

SMILES: Nc1ccc([C@H](O)/C=C/CCl)cc1

Atoms in the order of the SMILES: N7, C13, C16, C9, C8, C24, O14, C12, C19, C17, Cl2, C6, C11


atom x y z
H1 -1.001 -1.521 -0.685
H2 1.562 -0.364 -1.810
H3 2.334 -1.340 -0.535
C4 1.765 -0.440 -0.744
N5 0.877 1.242 0.171
H6 -0.861 0.027 -1.531
C7 2.277 0.888 -0.159
C8 -1.974 0.114 0.282
H9 -2.979 -1.685 0.724
H10 0.746 1.669 1.078
H11 2.771 1.585 -0.834
H12 -1.962 1.188 0.427
H13 0.552 -0.694 1.056
H14 2.907 0.726 0.720
H15 -3.708 -0.152 1.450
C16 -2.937 -0.611 0.850
C17 -0.862 -0.446 -0.546
C18 0.492 -0.189 0.086

Bonds of each atom but hydrogen, with their lengths:
C4: H2 1.088, H3 1.085, C7 1.539, C18 1.540
N5: C7 1.481, H10 1.011, C18 1.484
C7: C4 1.539, N5 1.481, H11 1.089, H14 1.094
C8: H12 1.084, C16 1.333, C17 1.495
C16: C8 1.333, H9 1.082, H15 1.079
C17: H1 1.093, H6 1.093, C8 1.495, C18 1.516
C18: C4 1.540, N5 1.484, H13 1.095, C17 1.516

Double bond: C8=C16

SMILES: C=CC[C@H]1CCN1

Atoms in the order of the SMILES: C16, C8, C17, C18, C4, C7, N5


atom x y z
C1 -0.291 -0.041 -0.943
H2 1.994 0.182 4.828
C3 0.240 -1.418 1.093
C4 0.889 -0.168 -3.133
H5 1.862 1.586 2.871
C6 0.769 -1.576 2.367
H7 0.728 -2.542 2.854
C8 0.877 0.887 1.103
H9 1.564 -1.422 4.818
H10 0.913 1.858 0.626
C11 0.703 0.428 -1.957
H12 -1.660 1.426 -3.274
S13 -1.683 1.155 -0.815
H14 -0.218 -2.267 0.602
H15 -0.718 -0.992 -1.262
C16 -3.552 0.743 -2.674
C17 1.359 -0.496 3.025
H18 1.616 0.201 -3.842
H19 0.324 -1.049 -3.410
H20 1.272 1.313 -1.695
N21 1.945 -0.661 4.281
H22 -4.247 0.402 -1.921
F23 -4.089 0.796 -3.901
C24 1.407 0.738 2.375
C25 -2.293 1.106 -2.456
C26 0.287 -0.191 0.440

Bonds of each atom but hydrogen, with their lengths:
C1: C11 1.495, S13 1.840, H15 1.090, C26 1.506
C3: C6 1.388, H14 1.082, C26 1.391
C4: C11 1.331, H18 1.080, H19 1.083
C6: C3 1.388, H7 1.083, C17 1.396
C8: H10 1.082, C24 1.386, C26 1.396
C11: C1 1.495, C4 1.331, H20 1.084
S13: C1 1.840, C25 1.751
C16: H22 1.080, F23 1.340, C25 1.328
C17: C6 1.396, N21 1.396, C24 1.396
N21: H2 1.006, H9 1.006, C17 1.396
F23: C16 1.340
C24: H5 1.083, C8 1.386, C17 1.396
C25: H12 1.083, S13 1.751, C16 1.328
C26: C1 1.506, C3 1.391, C8 1.396

Double bonds: C4=C11, C16=C25
Aromatic bonds: C3:C6, C3:C26, C6:C17, C8:C24, C8:C26, C17:C24

C1 [C@H]: H15, S13, C26 anticlockwise seen from C11
C25=C16 E: S13 and F23 on opposite sides

SMILES: C=C[C@H](S/C=C/F)c1ccc(N)cc1

Atoms in the order of the SMILES: C4, C11, C1, S13, C25, C16, F23, C26, C8, C24, C17, N21, C6, C3


atom x y z
H1 1.005 -2.272 1.376
H2 0.623 1.892 1.659
H3 -1.712 -0.899 -2.261
H4 1.031 0.944 3.100
H5 -1.869 0.752 -1.692
H6 1.528 0.340 -2.347
H7 -0.762 0.385 -3.022
C8 -0.514 -0.692 0.264
H9 -1.569 -0.953 0.308
H10 2.003 -0.196 -0.640
C11 0.300 1.077 2.307
C12 0.141 -0.154 1.514
C13 -0.061 -0.221 -1.080
H14 -0.653 1.369 2.750
C15 1.227 -0.014 -1.371
C16 0.437 -1.376 1.212
C17 -1.155 0.022 -2.076

Bonds of each atom but hydrogen, with their lengths:
C8: H9 1.088, C12 1.510, C13 1.494, C16 1.507
C11: H2 1.090, H4 1.087, C12 1.473, H14 1.091
C12: C8 1.510, C11 1.473, C16 1.293
C13: C8 1.494, C15 1.337, C17 1.499
C15: H6 1.081, H10 1.082, C13 1.337
C16: H1 1.073, C8 1.507, C12 1.293
C17: H3 1.092, H5 1.091, H7 1.087, C13 1.499

Double bonds: C12=C16, C13=C15

SMILES: C=C(C)[C@H]1C=C1C

Atoms in the order of the SMILES: C15, C13, C17, C8, C16, C12, C11


atom x y z
H1 -1.488 -0.703 2.209
C2 0.658 2.265 -0.474
H3 -0.031 -3.207 -1.870
C4 0.385 -1.747 1.797
C5 -0.425 2.336 -1.334
H6 -0.831 -2.212 -0.638
O7 0.583 4.034 -2.521
C8 -0.465 0.484 0.713
N9 -0.400 3.314 -2.428
C10 -1.536 1.518 -1.194
C11 0.125 -2.445 -1.113
C12 0.631 1.332 0.556
N13 0.639 -0.618 2.695
H14 0.330 -0.827 3.635
H15 2.323 -2.438 1.279
H16 1.495 2.930 -0.613
O17 -1.363 3.349 -3.178
H18 -2.360 1.614 -1.883
H19 -2.406 -0.053 -0.035
H20 1.763 -1.078 0.298
H21 0.507 -1.535 -1.588
C22 -0.504 -0.544 1.783
H23 1.453 1.256 1.252
H24 -0.049 -2.643 2.226
O25 1.059 -2.963 -0.189
C26 1.456 -2.014 0.774
C27 -1.548 0.594 -0.161

Bonds of each atom but hydrogen, with their lengths:
C2: C5 1.385, C12 1.390, H16 1.078
C4: N13 1.465, C22 1.496, H24 1.084, C26 1.505
C5: C2 1.385, N9 1.468, C10 1.387
O7: N9 1.222
C8: C12 1.395, C22 1.484, C27 1.396
N9: C5 1.468, O7 1.222, O17 1.221
C10: C5 1.387, H18 1.078, C27 1.386
C11: H3 1.085, H6 1.093, H21 1.095, O25 1.412
C12: C2 1.390, C8 1.395, H23 1.080
N13: C4 1.465, H14 1.011, C22 1.464
O17: N9 1.221
C22: H1 1.084, C4 1.496, C8 1.484, N13 1.464
O25: C11 1.412, C26 1.409
C26: C4 1.505, H15 1.089, H20 1.094, O25 1.409
C27: C8 1.396, C10 1.386, H19 1.082

Double bond: O7=N9
Aromatic bonds: C2:C5, C2:C12, C5:C10, C8:C12, C8:C27, C10:C27

SMILES: COC[C@H]1N[C@H]1c1ccc([N+](=O)[O-])cc1

Atoms in the order of the SMILES: C11, O25, C26, C4, N13, C22, C8, C12, C2, C5, N9, O7, O17, C10, C27


atom x y z
H1 -2.394 -0.849 -2.655
C2 1.306 -0.563 2.470
H3 0.406 0.980 -1.768
C4 0.470 -0.459 1.369
C5 -2.178 0.990 -4.436
H6 3.875 1.351 1.366
O7 -1.406 0.852 -3.267
N8 -1.422 -2.504 3.502
C9 0.840 0.302 0.251
C10 2.539 0.094 2.470
H11 3.194 0.014 3.327
C12 -0.381 -2.011 3.594
C13 -2.102 0.140 -2.276
H14 1.672 -2.166 3.853
C15 -0.019 0.440 -0.930
H16 -3.032 0.664 -2.016
H17 0.939 -0.749 4.579
C18 2.076 0.945 0.267
H19 -0.478 -0.977 1.379
C20 -1.265 -0.026 -1.053
H21 -3.110 1.525 -4.232
H22 -1.747 -0.562 -0.244
H23 -2.421 0.013 -4.865
H24 2.377 1.531 -0.592
C25 2.920 0.845 1.369
C26 0.933 -1.380 3.690
H27 -1.588 1.558 -5.149

Bonds of each atom but hydrogen, with their lengths:
C2: C4 1.386, C10 1.397, C26 1.515
C4: C2 1.386, C9 1.402, H19 1.080
C5: O7 1.408, H21 1.094, H23 1.094, H27 1.086
O7: C5 1.408, C13 1.405
N8: C12 1.156
C9: C4 1.402, C15 1.467, C18 1.393
C10: C2 1.397, H11 1.082, C25 1.386
C12: N8 1.156, C26 1.461
C13: H1 1.099, O7 1.405, H16 1.099, C20 1.491
C15: H3 1.084, C9 1.467, C20 1.336
C18: C9 1.393, H24 1.083, C25 1.392
C20: C13 1.491, C15 1.336, H22 1.084
C25: H6 1.081, C10 1.386, C18 1.392
C26: C2 1.515, C12 1.461, H14 1.091, H17 1.090

Double bond: C15=C20
Triple bond: N8#C12
Aromatic bonds: C2:C4, C2:C10, C4:C9, C9:C18, C10:C25, C18:C25

C20=C15 E: C13 and C9 on opposite sides

SMILES: COC/C=C/c1cccc(CC#N)c1

Atoms in the order of the SMILES: C5, O7, C13, C20, C15, C9, C18, C25, C10, C2, C26, C12, N8, C4